**Computed geometry of CC(=O)N/C=C(/O)CB(O)O, C5H10BNO4 (gas phase, Å, at the energy minimum)**

Rotational constants (GHz): 1.653, 0.640, 0.490

21
CC(=O)N/C=C(/O)CB(O)O C5H10BNO4
C -2.369 -0.242 0.532
N -1.035 -0.177 0.253
H -2.744 0.436 -1.502
C -0.073 -0.406 1.251
C 1.202 -0.674 0.954
C 1.746 -0.807 -0.436
H 1.800 -0.632 2.772
H -0.450 -0.359 2.262
O 0.906 1.175 -1.740
O 3.042 1.417 -0.820
C -3.283 0.153 -0.600
H 3.707 0.995 -0.276
H -3.941 -0.684 -0.822
H 1.079 2.081 -2.004
O 2.184 -0.793 1.907
H 1.041 -1.370 -1.047
H -3.901 0.985 -0.271
H -0.739 0.226 -0.621
H 2.677 -1.371 -0.382
O -2.793 -0.594 1.618
B 1.945 0.640 -1.029